Computed reaction enthalpies from bond strengths (gas phase, 298.15 K, bond dissociation enthalpies in kcal/mol, machine-learned potential, ±0.6 kcal/mol)

N#CCc1ccccn1 + Br → Brc1ccccn1 + CC#N
Broken: C-C in N#CCc1ccccn1 92.4, Br-H in Br 87.2
Formed: C-Br in Brc1ccccn1 77.5, C-H in CC#N 96.3
ΔH = 179.6 - 173.8 = 5.8 kcal/mol

N#Cc1ccc(-c2ncccn2)cc1 + O → N#Cc1ccc(O)cc1 + c1cncnc1
Broken: C-C in N#Cc1ccc(-c2ncccn2)cc1 118.2, O-H in O 118.6
Formed: C-O in N#Cc1ccc(O)cc1 112.5, C-H in c1cncnc1 108.9
ΔH = 236.8 - 221.4 = 15.4 kcal/mol